**Enthalpies of isomers, calculated (gas phase, 298.15 K)**

C12H20 (±0.9 kJ/mol)

isomer: ΔH relative to the lowest isomer listed (kJ/mol)
C1CC[C@H]2[C@H](C1)C[C@H]1CCC[C@@H]12: 41.6
C1CC[C@H]2[C@@H](C1)C[C@H]1CCC[C@H]12: 11.8
C1CC[C@H]2[C@H](C1)C[C@@H]1CCC[C@@H]12: 1.1
C1CC[C@H]2[C@H](C1)C[C@H]1CCC[C@H]12: 0.0

C4H9N3O2S (±1.9 kJ/mol)

O=[N+]([O-])N1CCN(S)CC1: 482.8
N#CCS(=O)(=O)NCCN: 182.4
N#CCNS(=O)(=O)CCN: 171.0
CC(=O)NNC(=S)NCO: 136.3
CN(C)NC(=S)NC(=O)O: 115.2
COCNC(=S)NC(N)=O: 49.2
NCNC(=S)NCC(=O)O: 46.1
COC(=O)NC(=S)NCN: 34.5
NC(=O)CNC(=O)[C@H](N)S: 16.0
NC(=O)CNC(=O)NCS: 3.8
NC(=O)[C@H](N)C(=O)NCS: 0.0

C12H18N2O2Si (±1.1 kJ/mol)

C/N=C(/C[Si](C)(C)C)c1ccc([N+](=O)[O-])cc1: 8.7
C/N=C(\C[Si](C)(C)C)c1ccc([N+](=O)[O-])cc1: 0.0

C3H9BO4S (±1.7 kJ/mol)

C[S@](=O)[C@@H](O)CB(O)O: 72.9
CO[C@](O)(CS)B(O)O: 63.3
CS(=O)(=O)CCB(O)O: 25.3
CSCC(O)(O)B(O)O: 22.0
CSC(O)(O)CB(O)O: 0.0

C14H23N5S (±1.3 kJ/mol)

NN[C@]1(CSc2cccnc2)C[C@@H]2NCCC[C@@H]2CN1: 23.4
NN[C@]1(CSc2cccnc2)C[C@H]2NCCC[C@H]2CN1: 15.2
NN[C@]1(CSc2cccnc2)C[C@H]2NCCC[C@@H]2CN1: 12.1
NN[C@]1(CSc2cccnc2)C[C@@H]2NCCC[C@H]2CN1: 0.0

C6H11NOS (±0.8 kJ/mol)

C=CO[C@H](/C=C/N)SC: 4.6
C=CO[C@H](/C=C\N)SC: 0.0

C8H10F4N4O2S3 (±1.3 kJ/mol)

N[C@H]1CS[C@H](F)SC[C@@H]1S(=O)(=O)c1ncnn1C(F)(F)F: 9.6
N[C@H]1CS[C@@H](F)SC[C@@H]1S(=O)(=O)c1ncnn1C(F)(F)F: 4.0
N[C@H]1CS[C@H](F)SC[C@H]1S(=O)(=O)c1ncnn1C(F)(F)F: 1.4
N[C@H]1CS[C@@H](F)SC[C@H]1S(=O)(=O)c1ncnn1C(F)(F)F: 0.0

C11H12N2O3 (±1.1 kJ/mol)

CN(/C=C\c1ccc([N+](=O)[O-])cc1)CC=O: 15.3
CN(/C=C/c1ccc([N+](=O)[O-])cc1)CC=O: 0.0